Computed conformers (isolated molecules, atoms numbered as in the SMILES, hydrogens last, machine-learned potential, ±0.004 eV)

OB(O)[C@@H](Br)CCc1ccccc1:

| conformer | shape | relative energy (eV) |
| --- | --- | --- |
| 1 | H14-O1-B2-O3 179°; O1-B2-O3-H15 1°; O1-B2-C4-Br5 2°; B2-C4-C6-C7 173°; C4-C6-C7-C8 -58° | 0.000 |
| 2 | H14-O1-B2-O3 -5°; O1-B2-O3-H15 179°; O1-B2-C4-Br5 -174°; B2-C4-C6-C7 -69°; C4-C6-C7-C8 62° | 0.015 |
| 3 | H14-O1-B2-O3 -179°; O1-B2-O3-H15 0°; O1-B2-C4-Br5 -75°; B2-C4-C6-C7 70°; C4-C6-C7-C8 -68° | 0.115 |

OB(O)[C@@H](Br)CCc1ccncc1:

| conformer | shape | relative energy (eV) |
| --- | --- | --- |
| 1 | H14-O1-B2-O3 1°; O1-B2-O3-H15 179°; O1-B2-C4-Br5 -176°; B2-C4-C6-C7 174°; C4-C6-C7-C8 -59° | 0.000 |
| 2 | H14-O1-B2-O3 4°; O1-B2-O3-H15 -3°; O1-B2-C4-Br5 89°; B2-C4-C6-C7 -179°; C4-C6-C7-C8 -60° | 0.197 |
| 3 | H14-O1-B2-O3 1°; O1-B2-O3-H15 1°; O1-B2-C4-Br5 93°; B2-C4-C6-C7 78°; C4-C6-C7-C8 -62° | 0.202 |
| 4 | H14-O1-B2-O3 -6°; O1-B2-O3-H15 3°; O1-B2-C4-Br5 -172°; B2-C4-C6-C7 -70°; C4-C6-C7-C8 61° | 0.231 |

OB(O)CC[C@@H](Br)Cc1ccccc1:

| conformer | shape | relative energy (eV) |
| --- | --- | --- |
| 1 | H15-O1-B2-O3 0°; O1-B2-O3-H16 -178°; O1-B2-C4-C5 95°; B2-C4-C5-C6 51°; C4-C5-C6-Br7 57° | 0.000 |
| 2 | H15-O1-B2-O3 0°; O1-B2-O3-H16 -179°; O1-B2-C4-C5 9°; B2-C4-C5-C6 65°; C4-C5-C6-Br7 63° | 0.008 |
| 3 | H15-O1-B2-O3 177°; O1-B2-O3-H16 -4°; O1-B2-C4-C5 142°; B2-C4-C5-C6 -86°; C4-C5-C6-Br7 57° | 0.058 |

OC[C@@H](Br)CC[C@H]1CO1:

| conformer | shape | relative energy (eV) |
| --- | --- | --- |
| 1 | H10-O1-C2-C3 62°; O1-C2-C3-Br4 -68°; C2-C3-C5-C6 60°; C3-C5-C6-C7 60°; C5-C6-C7-C8 -148° | 0.000 |
| 2 | H10-O1-C2-C3 -60°; O1-C2-C3-Br4 62°; C2-C3-C5-C6 175°; C3-C5-C6-C7 -178°; C5-C6-C7-C8 -142° | 0.034 |
| 3 | H10-O1-C2-C3 63°; O1-C2-C3-Br4 -65°; C2-C3-C5-C6 177°; C3-C5-C6-C7 -60°; C5-C6-C7-C8 98° | 0.044 |
| 4 | H10-O1-C2-C3 62°; O1-C2-C3-Br4 -68°; C2-C3-C5-C6 58°; C3-C5-C6-C7 172°; C5-C6-C7-C8 -143° | 0.052 |
| 5 | H10-O1-C2-C3 63°; O1-C2-C3-Br4 -65°; C2-C3-C5-C6 177°; C3-C5-C6-C7 -166°; C5-C6-C7-C8 -22° | 0.054 |

OC[C@@H](Br)CCCc1ccccc1:

| conformer | shape | relative energy (eV) |
| --- | --- | --- |
| 1 | H14-O1-C2-C3 61°; O1-C2-C3-Br4 -65°; C2-C3-C5-C6 174°; C3-C5-C6-C7 -179°; C5-C6-C7-C8 62° | 0.000 |
| 2 | H14-O1-C2-C3 -59°; O1-C2-C3-Br4 62°; C2-C3-C5-C6 173°; C3-C5-C6-C7 -179°; C5-C6-C7-C8 177° | 0.005 |
| 3 | H14-O1-C2-C3 62°; O1-C2-C3-Br4 -64°; C2-C3-C5-C6 -179°; C3-C5-C6-C7 -56°; C5-C6-C7-C8 -175° | 0.015 |
| 4 | H14-O1-C2-C3 -59°; O1-C2-C3-Br4 175°; C2-C3-C5-C6 166°; C3-C5-C6-C7 -89°; C5-C6-C7-C8 56° | 0.024 |
| 5 | H14-O1-C2-C3 61°; O1-C2-C3-Br4 -68°; C2-C3-C5-C6 61°; C3-C5-C6-C7 172°; C5-C6-C7-C8 62° | 0.026 |